# Calculated bonds broken and formed (gas phase, 298.15 K, bond dissociation enthalpies in kcal/mol, from a machine-learned potential, ±0.4 kcal/mol)

CCC1CCN=N1 + hydrogen peroxide (OO) → methanol (CO) + OCC1CCN=N1; broken C-C in CCC1CCN=N1 90.0, O-O in hydrogen peroxide (OO) 50.1; formed C-O in methanol (CO) 91.8, C-O in OCC1CCN=N1 95.7; ΔH 140.1 - 187.5 = -47.4 kcal/mol

CC(O)Br + methane (C) → ethane (CC) + OCBr; broken C-C in CC(O)Br 89.3, C-H in methane (C) 104.7; formed C-C in ethane (CC) 90.0, C-H in OCBr 96.0; ΔH 194.0 - 186.0 = 8.0 kcal/mol